Conformers, calculated (isolated molecules, atoms numbered as in the SMILES, hydrogens last, ±0.4 kJ/mol)

N[C@@H](/C=C/c1ccnnn1)c1ccno1:

conformer: shape, ΔE (kJ/mol)
1: H16-N1-C2-C3 -72°; N1-C2-C3-C4 -6°; C3-C4-C5-C6 177°; N1-C2-C11-C12 -113°, 0.00
2: H16-N1-C2-C3 -72°; N1-C2-C3-C4 -6°; C3-C4-C5-C6 -175°; N1-C2-C11-C12 125°, 3.77
3: H16-N1-C2-C3 -67°; N1-C2-C3-C4 125°; C3-C4-C5-C6 172°; N1-C2-C11-C12 126°, 4.03
4: H16-N1-C2-C3 177°; N1-C2-C3-C4 -134°; C3-C4-C5-C6 177°; N1-C2-C11-C12 -23°, 4.31
5: H16-N1-C2-C3 61°; N1-C2-C3-C4 -122°; C3-C4-C5-C6 172°; N1-C2-C11-C12 8°, 5.24

N[C@@H](/C=C\c1ccnnn1)c1ccno1:

1: H16-N1-C2-C3 -49°; N1-C2-C3-C4 -85°; C3-C4-C5-C6 -158°; N1-C2-C11-C12 10°, 0.00
2: H16-N1-C2-C3 171°; N1-C2-C3-C4 -151°; C3-C4-C5-C6 175°; N1-C2-C11-C12 129°, 1.19
3: H16-N1-C2-C3 -64°; N1-C2-C3-C4 -139°; C3-C4-C5-C6 167°; N1-C2-C11-C12 129°, 4.67
4: H16-N1-C2-C3 172°; N1-C2-C3-C4 87°; C3-C4-C5-C6 133°; N1-C2-C11-C12 7°, 5.55
5: H16-N1-C2-C3 172°; N1-C2-C3-C4 86°; C3-C4-C5-C6 138°; N1-C2-C11-C12 5°; hydrogen bond N1-H···N10 2.29 Å, 5.69

CP(C)CC[P@@](C)c1ncnc2ncoc12:

1: C1-P2-C4-C5 75°; P2-C4-C5-P6 -173°; C4-C5-P6-C7 -43°; C5-P6-C8-N9 35°, 0.00
2: C1-P2-C4-C5 -75°; P2-C4-C5-P6 -63°; C4-C5-P6-C7 -29°; C5-P6-C8-N9 48°, 0.02
3: C1-P2-C4-C5 -74°; P2-C4-C5-P6 178°; C4-C5-P6-C7 175°; C5-P6-C8-N9 18°, 1.07
4: C1-P2-C4-C5 -175°; P2-C4-C5-P6 -180°; C4-C5-P6-C7 74°; C5-P6-C8-N9 -126°, 2.77
5: C1-P2-C4-C5 -74°; P2-C4-C5-P6 -178°; C4-C5-P6-C7 -46°; C5-P6-C8-N9 39°, 2.95